# Computed conformers (gas phase, atoms numbered as in the SMILES, hydrogens last, ±0.4 kJ/mol)

## FC(F)c1csc(/N=C\NN[C@@H]2CCOC2)c1

conformer  shape                                                                                                                                relative energy (kJ/mol)
1          F1-C2-C4-C5 -120°; S6-C7-N8-C9 74°; N8-C9-N10-N11 163°; C9-N10-N11-C12 -115°; N10-N11-C12-C13 52°; hydrogen bond N10-H···O15 2.18 Å  0.0
2          F1-C2-C4-C5 -120°; S6-C7-N8-C9 141°; N8-C9-N10-N11 -164°; C9-N10-N11-C12 -137°; N10-N11-C12-C13 -61°                                 2.2
3          F1-C2-C4-C5 -126°; S6-C7-N8-C9 139°; N8-C9-N10-N11 -163°; C9-N10-N11-C12 -143°; N10-N11-C12-C13 180°                                 3.9
4          F1-C2-C4-C5 121°; S6-C7-N8-C9 75°; N8-C9-N10-N11 -162°; C9-N10-N11-C12 101°; N10-N11-C12-C13 -72°                                    11.2

## FC(F)c1csnc1[C@@H](Cl)c1cnnnc1

conformer  shape                                                       relative energy (kJ/mol)
1          F1-C2-C4-C5 -128°; N7-C8-C9-Cl10 -113°; C8-C9-C11-C12 115°  0.0
2          F1-C2-C4-C5 8°; N7-C8-C9-Cl10 131°; C8-C9-C11-C12 55°       2.7
3          F1-C2-C4-C5 -118°; N7-C8-C9-Cl10 -78°; C8-C9-C11-C12 -73°   4.6
4          F1-C2-C4-C5 -119°; N7-C8-C9-Cl10 -68°; C8-C9-C11-C12 -75°   4.8
5          F1-C2-C4-C5 121°; N7-C8-C9-Cl10 -57°; C8-C9-C11-C12 110°    5.0

## FC(F)c1n[nH]c(/N=C/n2cnnn2)n1

conformer  shape                                                   relative energy (kJ/mol)
1          F1-C2-C4-N5 121°; N6-C7-N8-C9 -180°; N8-C9-N10-C11 0°   0.0
2          F1-C2-C4-N5 -19°; N6-C7-N8-C9 -179°; N8-C9-N10-C11 0°   4.4
3          F1-C2-C4-N5 -60°; N6-C7-N8-C9 -180°; N8-C9-N10-C11 0°   4.5
4          F1-C2-C4-N5 121°; N6-C7-N8-C9 180°; N8-C9-N10-C11 180°  13.2

## FC(F)c1n[nH]c(/N=C\n2cnnn2)n1

conformer  shape                                                     relative energy (kJ/mol)
1          F1-C2-C4-N5 119°; N6-C7-N8-C9 -178°; N8-C9-N10-C11 -1°    0.0
2          F1-C2-C4-N5 122°; N6-C7-N8-C9 -172°; N8-C9-N10-C11 -1°    6.4
3          F1-C2-C4-N5 118°; N6-C7-N8-C9 133°; N8-C9-N10-C11 157°    24.5
4          F1-C2-C4-N5 -97°; N6-C7-N8-C9 -142°; N8-C9-N10-C11 -150°  27.7